Calculated effects of one substituent (isolated molecules, 298.15 K, from a machine-learned potential, ±0.5 kcal/mol)

Bond dissociation enthalpy:

substituent: molecule, product, bond dissociation enthalpy (kcal/mol)
fluoro: COC(=O)N1CCOC(F)C1, COC(=O)N1[CH]COC(F)C1 + [H], 94.3
vinyl: C=CC1CN(C(=O)OC)CCO1, C=CC1CN(C(=O)OC)[CH]CO1 + [H], 94.3
tert-butyl: COC(=O)N1CCOC(C(C)(C)C)C1, COC(=O)N1[CH]COC(C(C)(C)C)C1 + [H], 94.5
formyl: COC(=O)N1CCOC(C=O)C1, COC(=O)N1[CH]COC(C=O)C1 + [H], 94.7
ethynyl: C#CC1CN(C(=O)OC)CCO1, C#CC1CN(C(=O)OC)[CH]CO1 + [H], 94.9
mercapto: COC(=O)N1CCOC(S)C1, COC(=O)N1[CH]COC(S)C1 + [H], 95.0
methylsulfonyl: COC(=O)N1CCOC(S(C)(=O)=O)C1, COC(=O)N1[CH]COC(S(C)(=O)=O)C1 + [H], 95.1
acetoxy: COC(=O)N1CCOC(OC(C)=O)C1, COC(=O)N1[CH]COC(OC(C)=O)C1 + [H], 95.6

carbamoyl: CS(=O)(=O)CNC(=O)NCC(N)=O, [CH2]S(C)(=O)=O + [NH]C(=O)NCC(N)=O, 95.0
methyl: CCNC(=O)NCS(C)(=O)=O, CCNC([NH])=O + [CH2]S(C)(=O)=O, 95.1
cyclopropyl: CS(=O)(=O)CNC(=O)NCC1CC1, [CH2]S(C)(=O)=O + [NH]C(=O)NCC1CC1, 95.2
tert-butyl: CC(C)(C)CNC(=O)NCS(C)(=O)=O, CC(C)(C)CNC([NH])=O + [CH2]S(C)(=O)=O, 95.2
methylthio: CSCNC(=O)NCS(C)(=O)=O, CSCNC([NH])=O + [CH2]S(C)(=O)=O, 95.5
mercapto: CS(=O)(=O)CNC(=O)NCS, [CH2]S(C)(=O)=O + [NH]C(=O)NCS, 95.7
formyl: CS(=O)(=O)CNC(=O)NCC=O, [CH2]S(C)(=O)=O + [NH]C(=O)NCC=O, 95.7
cyano: CS(=O)(=O)CNC(=O)NCC#N, [CH2]S(C)(=O)=O + N#CCNC([NH])=O, 96.1

Deprotonation enthalpy:

substituent: molecule, product, deprotonation enthalpy (kcal/mol)
hydroxy: OCC(O)CC(F)F, [O-]CC(O)CC(F)F, 355.7
formyl: O=CC(CO)CC(F)F, O=CC(C[O-])CC(F)F, 357.9
dimethylphosphino: CP(C)C(CO)CC(F)F, CP(C)C(C[O-])CC(F)F, 360.5
cyclopropyl: OCC(CC(F)F)C1CC1, [O-]CC(CC(F)F)C1CC1, 364.8
methoxy: COC(CO)CC(F)F, COC(C[O-])CC(F)F, 365.4
H: OCCCC(F)F, [O-]CCCC(F)F, 366.4